Computed vibrations (gas phase, harmonic):

**CN(C)[C@H]1CC[C@@H]1CC#N, C8H14N2**

Harmonic vibrations (cm^-1): 49, 71, 110, 128, 185, 237, 269, 285, 301, 366, 367, 385, 424, 503, 555, 626, 786, 819, 881, 924, 936, 957, 968, 1045, 1068, 1080, 1110, 1123, 1129, 1137, 1186, 1220, 1230, 1250, 1260, 1268, 1274, 1307, 1322, 1333, 1369, 1405, 1440, 1470, 1477, 1487, 1494, 1501, 1507, 1509, 1518, 2296, 2894, 2933, 2941, 3054, 3063, 3072, 3078, 3080, 3081, 3104, 3125, 3129, 3131, 3142
Zero-point energy: 554.9 kJ/mol
Entropy at 298.15 K (vibrations below 60 cm^-1 counted as 60): 425.6 J/(mol K)
Rotational constants (GHz): 2.592, 0.755, 0.616

**C#C[C@H](C=C)N/C=C\Br, C7H8BrN**

Harmonic vibrations (cm^-1): 35, 50, 86, 125, 155, 217, 243, 342, 396, 436, 521, 553, 614, 645, 656, 664, 673, 722, 754, 902, 914, 961, 995, 1019, 1092, 1133, 1162, 1254, 1317, 1322, 1340, 1357, 1449, 1474, 1694, 1699, 2169, 3029, 3155, 3176, 3177, 3250, 3264, 3461, 3542
Zero-point energy: 342.1 kJ/mol
Entropy at 298.15 K (vibrations below 60 cm^-1 counted as 60): 426.8 J/(mol K)
Rotational constants (GHz): 2.132, 0.477, 0.454